Calculated bond dissociation enthalpy by substituent (isolated molecules, 298.15 K, from a machine-learned potential, ±0.02 eV)

| substituent | molecule | product | bond dissociation enthalpy (eV) |
| --- | --- | --- | --- |
| carboxy | O=CCCCCCC(=O)O | O=CC[CH]CCCC(=O)O + [H] | 4.245 |
| methyl | CCCCCCC=O | CCCC[CH]CC=O + [H] | 4.286 |
| H | CCCCCC=O | CCC[CH]CC=O + [H] | 4.304 |
| bromo | O=CCCCCCBr | O=CC[CH]CCCBr + [H] | 4.318 |
| isopropyl | CC(C)CCCCCC=O | CC(C)CCC[CH]CC=O + [H] | 4.312 |
| ethyl | CCCCCCCC=O | CCCCC[CH]CC=O + [H] | 4.304 |
| carbamoyl | NC(=O)CCCCCC=O | NC(=O)CCC[CH]CC=O + [H] | 4.264 |
| tert-butyl | CC(C)(C)CCCCCC=O | CC(C)(C)CCC[CH]CC=O + [H] | 4.316 |